Proton affinities (calculated, gas phase, 298.15 K, ±0.03 eV):

**COCC(=O)C1CSCCCSC1**

{"ion_formed": "COCC(=O)C1CSCCC[SH+]C1", "atom": "S", "proton_affinity_ev": 9.160}
{"ion_formed": "COCC(=[OH+])C1CSCCCSC1", "atom": "O", "proton_affinity_ev": 9.144}
{"ion_formed": "C[OH+]CC(=O)C1CSCCCSC1", "atom": "O", "proton_affinity_ev": 8.879}

**COCC(=O)N(C(=O)CF)c1c(F)nc(F)nc1C(F)(F)F**

{"ion_formed": "COCC(=[OH+])N(C(=O)CF)c1c(F)nc(F)nc1C(F)(F)F", "atom": "O", "proton_affinity_ev": 8.637}
{"ion_formed": "COCC(=O)N(C(=[OH+])CF)c1c(F)nc(F)nc1C(F)(F)F", "atom": "O", "proton_affinity_ev": 8.546}
{"ion_formed": "COCC(=O)N(C(=O)CF)c1c(F)nc(F)[nH+]c1C(F)(F)F", "atom": "N", "proton_affinity_ev": 8.436}
{"ion_formed": "COCC(=O)N(C(=O)CF)c1c(C(F)(F)F)nc(F)[nH+]c1F", "atom": "N", "proton_affinity_ev": 8.167}

**COCC(=O)NC1CCC([Si](C)(C)C)C1**

{"ion_formed": "COCC(=[OH+])NC1CCC([Si](C)(C)C)C1", "atom": "O", "proton_affinity_ev": 9.539}